Tautomers (computed, isolated molecules, 298.15 K, from a machine-learned potential, ±0.6 kcal/mol):

tautomer A: tautomer B, ΔH (A to B) (kcal/mol), ΔG (A to B) (kcal/mol), B at equilibrium (%)
C=C(C)COC(=O)OCN=C(C)O: C=C(C)COC(=O)OCNC(C)=O, -13.1, -14.3, >99
C=C(C)COC(=O)OCNC(=C)O: C=C(C)COC(=O)OCNC(C)=O, -23.8, -25.4, >99